C56 fullerenes with a closed shell (from a machine-learned potential, ±4 kcal/mol), calculated

cage	pairs of pentagons that share an edge	roundness (shortest over longest axis)	energy above the lowest C56 cage with a closed shell (kcal/mol)
C56 no. 854	5	0.85	28.9
C56 no. 858	5	0.78	29.4
C56 no. 836	5	0.85	31.4
C56 no. 878	6	0.80	52.1
C56 no. 485	7	0.74	83.1
C56 no. 257	8	0.69	98.8
C56 no. 754	8	0.77	104.2
C56 no. 621	9	0.99	121.0
C56 no. 297	9	0.64	121.3
C56 no. 142	10	0.66	133.3
C56 no. 103	11	0.68	154.5
C56 no. 135	12	0.67	167.3


Isomers of C60 with a closed shell (machine-learned potential, ±0.17 eV)

| cage | pairs of pentagons that share an edge | roundness (shortest over longest axis) | energy above the lowest C60 cage with a closed shell (eV) |
| --- | --- | --- | --- |
| C60 no. 1636 | 5 | 0.78 | 5.14 |
| C60 no. 1345 | 6 | 0.80 | 5.24 |
| C60 no. 1788 | 5 | 0.84 | 5.37 |
| C60 no. 1573 | 6 | 0.74 | 5.80 |
| C60 no. 1565 | 6 | 0.72 | 6.24 |
| C60 no. 1738 | 6 | 0.76 | 6.28 |
| C60 no. 989 | 8 | 0.76 | 7.24 |
| C60 no. 1114 | 7 | 0.66 | 7.42 |
| C60 no. 917 | 8 | 0.77 | 7.50 |
| C60 no. 1043 | 8 | 0.73 | 7.58 |
| C60 no. 1487 | 8 | 0.75 | 7.80 |
| C60 no. 1107 | 8 | 0.64 | 7.94 |
| C60 no. 595 | 8 | 0.65 | 8.07 |
| C60 no. 862 | 8 | 0.69 | 8.20 |
| C60 no. 234 | 9 | 0.65 | 8.67 |
| C60 no. 384 | 9 | 0.61 | 8.98 |
| C60 no. 319 | 10 | 0.63 | 9.22 |
| C60 no. 65 | 11 | 0.60 | 10.08 |
| C60 no. 152 | 10 | 0.58 | 10.18 |
| C60 no. 176 | 12 | 0.60 | 11.75 |